# Computed electron affinities of radicals (isolated molecules, 298.15 K, machine-learned potential, ±2 kJ/mol)

| radical | anion | electron affinity (kJ/mol) |
| --- | --- | --- |
| CC(C)(C)C(CN)CC[O] | CC(C)(C)C(CN)CC[O-] | 214 |
| [O]CCC1NC1Oc1ccccc1 | [O-]CCC1NC1Oc1ccccc1 | 244 |
| OCCC1[N]C1Oc1ccccc1 | OCCC1[N-]C1Oc1ccccc1 | 221 |
| CSc1nc(C([NH])=O)co1 | CSc1nc(C([NH-])=O)co1 | 297 |
| C[C](C=O)CCN | C[C-](C=O)CCN | 163 |
| CC(C=O)CC[NH] | CC(C=O)CC[NH-] | 117 |
| C=CC1CCC[C](S(C)(=O)=O)C1 | C=CC1CCC[C-](S(C)(=O)=O)C1 | 180 |
| [CH2]S(=O)(=O)C1CCCC(C=C)C1 | C=CC1CCCC(S([CH2-])(=O)=O)C1 | 221 |